Effects of one substituent, computed (gas phase, 298.15 K, ±0.02 eV)

**Bond dissociation enthalpy**

substituent	molecule	product	bond dissociation enthalpy (eV)
vinyl	C=CCSCCO	C=CCS[CH]CO + [H]	4.049
methyl	CCSCCO	CCS[CH]CO + [H]	4.065
isopropyl	CC(C)CSCCO	CC(C)CS[CH]CO + [H]	4.078
hydroxymethyl	OCCSCCO	OC[CH]SCCO + [H]	4.081
cyclopropyl	OCCSCC1CC1	OC[CH]SCC1CC1 + [H]	4.091
bromo	OCCSCBr	OC[CH]SCBr + [H]	4.115
phenyl	OCCSCc1ccccc1	OC[CH]SCc1ccccc1 + [H]	4.121
methylsulfonyl	CS(=O)(=O)CSCCO	CS(=O)(=O)CS[CH]CO + [H]	4.122
chloromethyl	OCCSCCCl	OC[CH]SCCCl + [H]	4.137
methoxy	COCSCCO	COCS[CH]CO + [H]	4.140
fluoro	OCCSCF	OC[CH]SCF + [H]	4.141
nitro	O=[N+]([O-])CSCCO	O=[N+]([O-])CS[CH]CO + [H]	4.152

**Proton affinity**

substituent	molecule	product	proton affinity (eV)
bromo	NCc1cccc(OCBr)c1	NCc1cccc([OH+]CBr)c1	8.001
methylsulfonyl	CS(=O)(=O)COc1cccc(CN)c1	CS(=O)(=O)C[OH+]c1cccc(CN)c1	8.279
H	COc1cccc(CN)c1	C[OH+]c1cccc(CN)c1	8.323
ethynyl	C#CCOc1cccc(CN)c1	C#CC[OH+]c1cccc(CN)c1	8.347
hydroxy	NCc1cccc(OCO)c1	NCc1cccc([OH+]CO)c1	8.385
formyl	NCc1cccc(OCC=O)c1	NCc1cccc([OH+]CC=O)c1	8.495
carboxy	NCc1cccc(OCC(=O)O)c1	NCc1cccc([OH+]CC(=O)O)c1	8.514
methylthio	CSCOc1cccc(CN)c1	CSC[OH+]c1cccc(CN)c1	8.547
ethyl	CCCOc1cccc(CN)c1	CCC[OH+]c1cccc(CN)c1	8.557
acetoxy	CC(=O)OCOc1cccc(CN)c1	CC(=O)OC[OH+]c1cccc(CN)c1	8.631
methoxycarbonyl	COC(=O)COc1cccc(CN)c1	COC(=O)C[OH+]c1cccc(CN)c1	8.704
benzyl	NCc1cccc(OCCc2ccccc2)c1	NCc1cccc([OH+]CCc2ccccc2)c1	8.823

substituent	molecule	product	proton affinity (eV)
fluoromethyl	N#CCCC(=O)SCCF	N#CCCC(=O)[SH+]CCF	7.908
carboxy	N#CCCC(=O)SCC(=O)O	N#CCCC(=O)[SH+]CC(=O)O	7.949
H	CSC(=O)CCC#N	C[SH+]C(=O)CCC#N	8.067
4-(trifluoromethyl)phenyl	N#CCCC(=O)SCc1ccc(C(F)(F)F)cc1	N#CCCC(=O)[SH+]Cc1ccc(C(F)(F)F)cc1	8.077
methylthio	CSCSC(=O)CCC#N	CSC[SH+]C(=O)CCC#N	8.104
acetyl	CC(=O)CSC(=O)CCC#N	CC(=O)C[SH+]C(=O)CCC#N	8.277
cyclobutyl	N#CCCC(=O)SCC1CCC1	N#CCCC(=O)[SH+]CC1CCC1	8.279
carbamoyl	N#CCCC(=O)SCC(N)=O	N#CCCC(=O)[SH+]CC(N)=O	8.287